Conformers of N#C[C@@H]1Cc2cncc(C(=O)Cc3nnns3)c2C1 (calculated, isolated molecules, atoms numbered as in the SMILES, hydrogens last, ±0.4 kJ/mol):

| conformer | shape | ΔE (kJ/mol) |
| --- | --- | --- |
| 1 | C8-C9-C10-O11 -173°; C9-C10-C12-C13 178°; C10-C12-C13-N14 -179° | 0.0 |
| 2 | C8-C9-C10-O11 171°; C9-C10-C12-C13 -178°; C10-C12-C13-N14 178° | 0.8 |
| 3 | C8-C9-C10-O11 -173°; C9-C10-C12-C13 72°; C10-C12-C13-N14 -115° | 6.6 |
| 4 | C8-C9-C10-O11 -178°; C9-C10-C12-C13 77°; C10-C12-C13-N14 -113° | 6.7 |
| 5 | C8-C9-C10-O11 163°; C9-C10-C12-C13 94°; C10-C12-C13-N14 -106° | 7.0 |